## Effects of one substituent, calculated (isolated molecules, 298.15 K, machine-learned potential, ±0.02 eV)

### Deprotonation enthalpy

substituent,molecule,product,deprotonation enthalpy (eV)
hydroxy,CCC(=O)C(=O)CO,C[CH-]C(=O)C(=O)CO,14.933
2-hydroxyethyl,CCC(=O)C(=O)CCCO,C[CH-]C(=O)C(=O)CCCO,15.112
carboxymethyl,CCC(=O)C(=O)CCC(=O)O,C[CH-]C(=O)C(=O)CCC(=O)O,15.219
dimethylamino,CCC(=O)C(=O)CN(C)C,C[CH-]C(=O)C(=O)CN(C)C,15.291
H,CCC(=O)C(C)=O,C[CH-]C(=O)C(C)=O,15.390

substituent,molecule,product,deprotonation enthalpy (eV)
carboxy,CN(C)CNC(=O)NCC(=O)O,CN(C)CNC(=O)[N-]CC(=O)O,14.952
phenyl,CN(C)CNC(=O)NCc1ccccc1,CN(C)CNC(=O)[N-]Cc1ccccc1,15.386
aminomethyl,CN(C)CNC(=O)NCCN,CN(C)CNC(=O)[N-]CCN,15.524
benzyl,CN(C)CNC(=O)NCCc1ccccc1,CN(C)CNC(=O)[N-]CCc1ccccc1,15.544
H,CNC(=O)NCN(C)C,C[N-]C(=O)NCN(C)C,15.573

### Proton affinity

substituent,molecule,product,proton affinity (eV)
bromo,COCNC(=O)NCBr,COCNC(=[OH+])NCBr,9.354
hydroxy,COCNC(=O)NCO,COCNC(=[OH+])NCO,9.418
cyclopropyl,COCNC(=O)NCC1CC1,COCNC(=[OH+])NCC1CC1,9.671
dimethylamino,COCNC(=O)NCN(C)C,COCNC(=[OH+])NCN(C)C,9.788
amino,COCNC(=O)NCN,COCNC(=[OH+])NCN,9.871